# Computed acidities (isolated molecules, 298.15 K, from a machine-learned potential, ±0.6 kcal/mol)

## Cc1ccc(C2C(=O)NC2C=O)cc1

ion formed                   atom  deprotonation enthalpy (kcal/mol)
Cc1ccc(C2C(=O)[N-]C2C=O)cc1  N     343.7
Cc1ccc([C-]2C(=O)NC2C=O)cc1  C     344.7
Cc1ccc(C2C(=O)N[C-]2C=O)cc1  C     353.6

## c1cc2c(c(Nc3csnn3)c1)CCCC2

ion formed                     atom  deprotonation enthalpy (kcal/mol)
c1cc2c(c([N-]c3csnn3)c1)CCCC2  N     345.1

## NC(=O)CC=CCCl

ion formed         atom  deprotonation enthalpy (kcal/mol)
[NH-]C(=O)CC=CCCl  N     353.6

## COc1ccc(CSC(C)=O)cc1

ion formed                 atom  deprotonation enthalpy (kcal/mol)
[CH2-]C(=O)SCc1ccc(OC)cc1  C     358.0

## Cc1cccc(S(=O)(=O)NCF)c1

ion formed                  atom  deprotonation enthalpy (kcal/mol)
Cc1cccc(S(=O)(=O)[N-]CF)c1  N     336.6

## NCCPCO

ion formed  atom  deprotonation enthalpy (kcal/mol)
NCCPC[O-]   O     363.2